## Geometry and vibrations (computed, gas phase, Å, at the energy minimum)

### O=C(Nc1ccccc1)N[C@H]1CC[C@@H](Cl)C1, C12H15ClN2O

Frequencies (harmonic, cm-1): 19, 24, 48, 66, 77, 120, 159, 218, 240, 256, 301, 344, 355, 393, 412, 449, 461, 511, 548, 588, 620, 626, 667, 702, 759, 764, 768, 794, 836, 838, 842, 887, 914, 929, 938, 981, 986, 997, 1002, 1015, 1031, 1049, 1072, 1108, 1109, 1120, 1172, 1179, 1200, 1210, 1223, 1248, 1261, 1279, 1289, 1319, 1327, 1338, 1344, 1357, 1363, 1389, 1472, 1475, 1490, 1507, 1527, 1538, 1573, 1645, 1655, 1764, 3044, 3051, 3073, 3116, 3126, 3131, 3135, 3136, 3163, 3186, 3194, 3210, 3255, 3583, 3632
Zero-point energy: 677 kJ/mol
Entropy at 298.15 K (vibrations below 60 cm^-1 counted as 60): 511.0 J/(mol K)
Rotational constants (GHz): 1.265, 0.192, 0.182

31
O=C(Nc1ccccc1)N[C@H]1CC[C@@H](Cl)C1
H -0.02 0.38 2.47
H 1.92 0.37 -3.44
H -1.38 -0.28 3.39
N -0.22 -1.13 0.35
C -0.81 -2.86 2.01
N 0.43 0.29 -1.33
H -1.73 -3.43 1.88
H -1.04 2.57 -1.27
C -0.27 3.51 -3.05
C 1.39 2.27 -4.26
C -0.36 2.49 -2.10
H -1.23 -2.77 4.14
C -0.48 0.04 -0.33
C -0.36 -2.81 3.48
C -0.98 -1.39 1.57
H 0.54 -1.15 4.61
C 0.60 3.41 -4.13
H 0.66 4.21 -4.85
C 0.36 -1.47 3.59
H 2.07 2.18 -5.10
O -1.44 0.75 -0.07
C 0.43 1.35 -2.24
H 1.06 -0.47 -1.55
C -0.52 -0.54 2.77
C 1.31 1.25 -3.33
H 0.26 -3.65 3.77
Cl 2.00 -1.61 2.84
H -0.04 -3.33 1.40
H -2.02 -1.15 1.33
H 0.74 -1.41 0.40
H -0.89 4.38 -2.93

### O=C(Nc1ccccc1)N[C@H]1CC[C@@H]2CCCC[C@@H]21, C16H22N2O

Frequencies (harmonic, cm-1): 12, 24, 34, 54, 86, 95, 159, 171, 188, 222, 243, 303, 324, 330, 374, 382, 412, 425, 455, 474, 478, 496, 529, 558, 614, 618, 633, 651, 706, 727, 768, 784, 792, 809, 851, 857, 869, 877, 903, 920, 925, 926, 946, 973, 988, 1004, 1015, 1020, 1028, 1048, 1051, 1063, 1074, 1084, 1100, 1116, 1130, 1157, 1161, 1173, 1196, 1208, 1229, 1233, 1256, 1260, 1282, 1294, 1306, 1314, 1323, 1324, 1338, 1348, 1355, 1361, 1374, 1380, 1388, 1394, 1407, 1415, 1441, 1487, 1490, 1495, 1497, 1506, 1508, 1517, 1539, 1549, 1636, 1654, 1751, 2991, 3011, 3018, 3021, 3025, 3036, 3054, 3060, 3062, 3074, 3078, 3081, 3083, 3098, 3111, 3179, 3186, 3196, 3204, 3212, 3616, 3630
Zero-point energy: 947 kJ/mol
Entropy at 298.15 K (vibrations below 60 cm^-1 counted as 60): 546.5 J/(mol K)
Rotational constants (GHz): 0.759, 0.185, 0.174

41
O=C(Nc1ccccc1)N[C@H]1CC[C@@H]2CCCC[C@@H]21
H -0.85 2.60 2.46
C -0.58 -2.11 -0.43
H 0.25 -0.56 -5.35
H -3.98 -0.39 -4.69
H -3.68 -1.53 -2.52
C 0.71 2.02 3.81
H 0.18 -0.48 -1.39
C -0.62 -0.77 -4.73
C -2.82 -1.32 -3.15
N -1.42 -2.40 -1.50
H 2.45 2.47 0.45
H 0.43 -1.37 3.13
H 1.86 -0.35 3.03
H 0.63 3.52 2.25
C -1.55 -1.71 -2.71
C 2.21 0.33 0.01
C -0.45 -1.44 -3.52
H 1.80 2.05 3.87
N 0.33 -1.12 -0.63
H 3.20 -0.12 -0.01
H 2.73 1.41 1.82
H 0.54 0.25 5.04
H -2.20 -2.97 -1.21
C 0.33 0.10 1.58
C 0.23 0.59 4.05
C 2.12 1.55 0.93
C -2.99 -0.67 -4.36
C 0.63 1.58 1.31
H 0.53 -1.78 -3.22
H 1.57 -1.55 0.94
C 0.24 2.52 2.44
H 0.33 2.69 4.59
C 0.76 -0.34 2.97
H -2.01 0.13 -6.10
C -1.88 -0.38 -5.16
C 1.13 -0.66 0.50
H -0.87 0.57 4.04
H 0.08 1.88 0.41
O -0.66 -2.74 0.60
H 1.98 0.64 -1.02
H -0.74 -0.12 1.47

### O=C(Nc1ccccc1)N[C@H]1CC[C@H]2CCCC[C@@H]2C1, C17H24N2O

Frequencies (harmonic, cm-1): 17, 18, 46, 57, 68, 110, 127, 174, 207, 230, 246, 280, 287, 333, 342, 350, 357, 384, 411, 414, 435, 455, 485, 491, 505, 512, 545, 606, 625, 685, 702, 761, 765, 768, 785, 827, 842, 844, 854, 864, 882, 899, 913, 914, 950, 968, 981, 994, 1002, 1005, 1015, 1028, 1050, 1059, 1074, 1076, 1090, 1102, 1114, 1118, 1145, 1164, 1172, 1177, 1191, 1200, 1202, 1224, 1248, 1269, 1276, 1286, 1299, 1308, 1329, 1337, 1341, 1352, 1356, 1362, 1375, 1378, 1383, 1385, 1390, 1396, 1402, 1410, 1471, 1481, 1488, 1488, 1492, 1495, 1500, 1507, 1529, 1539, 1571, 1645, 1655, 1766, 2962, 2974, 2996, 3006, 3008, 3017, 3019, 3022, 3036, 3058, 3064, 3066, 3073, 3078, 3083, 3088, 3098, 3161, 3186, 3194, 3210, 3256, 3623, 3634
Zero-point energy: 1022 kJ/mol
Entropy at 298.15 K (vibrations below 60 cm^-1 counted as 60): 565.4 J/(mol K)
Rotational constants (GHz): 0.729, 0.138, 0.132

44
O=C(Nc1ccccc1)N[C@H]1CC[C@H]2CCCC[C@@H]2C1
H -1.68 0.46 -2.13
C 0.28 1.18 -2.72
H -0.95 3.36 -1.59
H 0.82 -6.76 1.72
C 0.86 1.73 -0.34
C 1.50 -1.34 -0.29
N 0.69 -0.62 -1.13
H 1.40 1.37 0.54
H -0.30 -0.81 -1.09
C 0.85 -4.78 0.93
H -4.09 3.77 0.42
H 1.31 2.69 -0.63
H -2.66 4.61 -0.14
C -2.27 3.20 1.43
H -1.72 1.76 -3.30
C 1.07 0.74 -1.49
H -2.70 2.27 1.81
H 2.13 0.70 -1.73
C -2.85 2.63 -0.95
C 3.16 -4.42 2.41
C 2.51 -5.64 2.45
H 0.09 -2.81 -0.38
H 3.19 -2.42 1.61
H -0.05 -4.92 0.35
H 0.71 2.11 -3.09
C 1.35 -5.82 1.70
C -0.79 2.96 1.11
H 4.06 -4.27 2.98
C 1.51 -3.54 0.89
H -3.30 1.68 -0.66
N 0.93 -2.54 0.11
H -1.05 1.00 0.31
H -2.36 3.94 2.22
H -0.26 2.61 2.00
H 0.40 0.43 -3.51
O 2.61 -0.98 0.03
C -1.20 1.41 -2.41
H -0.33 3.90 0.81
C 2.67 -3.36 1.64
H 2.90 -6.45 3.05
C -3.03 3.64 0.19
C -0.62 1.95 -0.02
H -3.38 2.97 -1.84
C -1.38 2.40 -1.27

### O=C(Nc1ccccc1)N[C@H]1CC[C@@H]2CCCC[C@@H]2C1, C17H24N2O

Frequencies (harmonic, cm-1): 17, 23, 38, 60, 71, 115, 143, 174, 196, 202, 235, 257, 305, 321, 333, 348, 359, 387, 396, 413, 439, 463, 475, 494, 512, 534, 606, 607, 625, 675, 702, 756, 764, 768, 786, 811, 823, 842, 862, 866, 873, 895, 913, 915, 944, 980, 982, 996, 1004, 1014, 1022, 1037, 1046, 1053, 1065, 1068, 1096, 1110, 1111, 1132, 1138, 1151, 1171, 1173, 1186, 1200, 1217, 1234, 1261, 1272, 1276, 1281, 1300, 1320, 1329, 1338, 1343, 1348, 1351, 1357, 1369, 1378, 1387, 1389, 1390, 1405, 1416, 1416, 1472, 1484, 1487, 1490, 1496, 1498, 1504, 1512, 1527, 1538, 1573, 1645, 1655, 1763, 2990, 2992, 3004, 3007, 3016, 3019, 3027, 3030, 3037, 3062, 3063, 3069, 3075, 3076, 3084, 3086, 3097, 3162, 3185, 3194, 3209, 3256, 3603, 3636
Zero-point energy: 1023 kJ/mol
Entropy at 298.15 K (vibrations below 60 cm^-1 counted as 60): 564.8 J/(mol K)
Rotational constants (GHz): 1.272, 0.112, 0.110

44
O=C(Nc1ccccc1)N[C@H]1CC[C@@H]2CCCC[C@@H]2C1
H -1.61 1.19 0.69
H 2.05 1.30 3.66
H -0.91 1.28 -2.09
C -1.12 0.28 -1.71
H 0.82 -2.40 -1.24
C 0.22 1.25 1.59
C -0.87 -0.76 -2.81
H -1.36 3.86 4.11
H -1.60 -3.12 -4.12
H 0.65 -3.78 -4.82
H -0.92 -4.23 -2.94
H 1.34 -3.26 -3.30
C -0.30 0.02 -0.46
H -2.19 0.26 -1.44
N -0.63 1.04 0.53
H -1.62 -0.60 -3.59
H 1.70 3.84 7.11
H 1.70 -1.52 -5.01
C 0.54 -3.05 -4.02
H 0.76 0.14 -0.67
C 0.09 3.95 5.68
C 0.71 -1.64 -4.56
N -0.31 2.09 2.55
H 1.29 -0.71 -2.71
C -0.25 -2.43 -1.01
H -1.60 -1.47 0.37
C -1.08 -2.18 -2.26
C 1.99 2.52 5.43
H -0.45 -3.43 -0.63
C -0.82 -3.22 -3.36
H -0.03 -1.47 -5.35
C -0.55 -1.39 0.07
O 1.33 0.75 1.65
H -1.17 2.54 2.32
H 0.06 -1.55 0.95
H -0.46 4.70 6.24
H 0.59 0.41 -3.86
C -0.41 3.48 4.48
C 0.50 -0.60 -3.46
C 0.28 2.52 3.74
C 1.50 2.04 4.23
H -2.13 -2.27 -1.96
H 2.94 2.14 5.80
C 1.30 3.47 6.17

### O=C(Nc1ccccc1)N[C@H]1CC[C@H]2CCS[C@H]2NC1, C15H21N3OS

Frequencies (harmonic, cm-1): 27, 42, 56, 76, 88, 106, 130, 185, 198, 221, 259, 271, 276, 300, 317, 350, 359, 382, 416, 424, 472, 504, 516, 524, 532, 596, 620, 627, 652, 703, 708, 712, 762, 766, 769, 810, 818, 832, 855, 878, 880, 886, 912, 924, 938, 946, 988, 991, 997, 1003, 1007, 1018, 1030, 1049, 1052, 1092, 1108, 1115, 1130, 1143, 1154, 1171, 1198, 1199, 1210, 1232, 1248, 1264, 1286, 1294, 1300, 1312, 1320, 1333, 1349, 1358, 1359, 1370, 1385, 1391, 1399, 1417, 1424, 1466, 1474, 1482, 1486, 1490, 1498, 1504, 1506, 1538, 1614, 1653, 1680, 1758, 2991, 2992, 3018, 3030, 3047, 3056, 3058, 3070, 3070, 3100, 3107, 3116, 3130, 3157, 3181, 3188, 3206, 3251, 3326, 3530, 3626
Zero-point energy: 925 kJ/mol
Entropy at 298.15 K (vibrations below 60 cm^-1 counted as 60): 557.6 J/(mol K)
Rotational constants (GHz): 0.411, 0.279, 0.193

41
O=C(Nc1ccccc1)N[C@H]1CC[C@H]2CCS[C@H]2NC1
C 1.51 -0.91 1.55
H -3.82 1.06 1.20
H -0.34 -1.46 -3.04
H 0.93 0.31 -0.00
H -1.58 2.89 -1.52
H -0.31 -1.12 -1.34
H 1.02 0.31 -3.61
C -1.38 2.07 -0.82
N 2.08 -0.40 -2.04
C 0.74 -0.14 2.43
C -0.38 -0.65 -2.31
H 1.69 2.13 -2.02
C 1.30 -1.61 4.25
H -1.31 -0.42 0.33
C -2.29 -0.00 0.08
H 2.60 -3.24 3.75
C -1.73 0.06 -2.43
C -2.74 0.94 1.19
C 2.18 -2.03 2.03
C 0.64 -0.49 3.77
H -2.40 0.61 2.17
C -2.20 0.83 -1.20
H -2.98 -0.83 -0.03
C 2.07 -2.37 3.38
S -1.99 2.57 0.81
H 0.12 2.23 -2.82
H 2.79 -2.62 1.36
N 1.53 -0.49 0.21
H 1.23 -1.88 5.30
N 0.06 1.80 -0.75
C 2.29 -1.00 -0.80
C 0.70 1.68 -2.06
H -2.49 -0.69 -2.64
H 0.49 2.55 -0.23
O 3.13 -1.87 -0.68
H -1.73 0.73 -3.30
H 0.22 0.74 2.06
C 0.86 0.23 -2.54
H 0.04 0.12 4.43
H -3.20 1.21 -1.41
H 2.62 -0.89 -2.73

### O=C(Nc1ccccc1)N[C@H]1CC[C@H]2CCS[C@@H]2NC1, C15H21N3OS

Frequencies (harmonic, cm-1): 17, 26, 38, 54, 76, 97, 105, 138, 182, 217, 227, 252, 267, 324, 351, 359, 377, 392, 415, 418, 449, 484, 488, 504, 510, 555, 584, 622, 642, 651, 679, 704, 709, 720, 771, 775, 823, 847, 849, 855, 867, 890, 905, 926, 938, 958, 986, 993, 1003, 1017, 1022, 1043, 1048, 1055, 1071, 1085, 1095, 1103, 1136, 1146, 1172, 1176, 1194, 1201, 1206, 1214, 1244, 1255, 1276, 1283, 1292, 1298, 1313, 1322, 1338, 1352, 1366, 1376, 1378, 1391, 1400, 1401, 1423, 1439, 1484, 1489, 1492, 1499, 1501, 1507, 1520, 1536, 1542, 1636, 1654, 1748, 2993, 3011, 3022, 3025, 3030, 3037, 3048, 3062, 3068, 3074, 3090, 3096, 3128, 3179, 3187, 3196, 3203, 3213, 3545, 3566, 3630
Zero-point energy: 922 kJ/mol
Entropy at 298.15 K (vibrations below 60 cm^-1 counted as 60): 570.3 J/(mol K)
Rotational constants (GHz): 0.444, 0.225, 0.169

41
O=C(Nc1ccccc1)N[C@H]1CC[C@H]2CCS[C@@H]2NC1
H 0.13 -4.66 0.31
N 1.89 2.61 -0.29
O 2.50 1.54 -2.19
H -1.40 -1.35 -2.61
C -0.33 2.39 2.67
H -0.68 1.64 3.38
S -2.20 -2.11 1.46
C -1.00 -1.44 0.26
H -0.85 -3.01 -1.21
C 0.99 2.96 0.74
N -1.68 -0.51 -0.65
C -0.27 4.66 1.90
H 1.73 -3.13 -1.01
C 0.55 2.02 1.66
H 0.84 -2.02 -2.96
H -1.70 -4.33 2.21
C -1.20 -0.44 -2.03
H 0.45 -3.41 1.51
C 1.71 1.63 -1.26
H 2.19 -1.09 -2.33
H 0.47 0.33 -3.10
H -2.29 -4.35 0.55
H -1.42 4.00 3.59
H -0.26 -0.87 0.84
C 0.58 4.29 0.87
C -1.65 -3.83 1.25
H -0.10 1.07 -0.46
C -0.74 3.71 2.80
H -1.76 0.37 -2.50
C 1.17 -1.40 -2.12
H -0.58 5.69 1.99
C 1.13 -2.23 -0.84
H 0.91 1.00 1.60
C -0.26 -2.63 -0.37
N 0.64 0.81 -1.09
H 2.54 3.31 -0.60
H 0.93 5.03 0.15
H -2.67 -0.72 -0.65
C -0.23 -3.71 0.71
C 0.30 -0.14 -2.14
H 1.63 -1.69 -0.03